Reaction energies, computed (gas phase, 298.15 K, ±3 kJ/mol):

reaction: reaction enthalpy (kJ/mol)
- CC(C)C(N)C(=O)OCCN + methane (C) -> ethane (CC) + CCC(N)C(=O)OCCN: 16.8
- CC(C)C(N)C(=O)OCCN + chlorine (ClCl) -> CC(C)(Cl)C(N)C(=O)OCCN + hydrogen chloride (Cl): -132.5
- CN=NCO + chlorine (ClCl) -> CN=NC(O)Cl + hydrogen chloride (Cl): -130.7
- CN=NCO + chlorine (ClCl) -> OCN=NCCl + hydrogen chloride (Cl): -107.6
- CC(=O)OCC(=O)c1cccc(C(C)(C)C)c1 + hydroxylamine (NO) -> CC(=O)OCC(=NO)c1cccc(C(C)(C)C)c1 + water (O): -39.4
- CC(=O)OCC(=O)c1cccc(C(C)(C)C)c1 + methylamine (CN) -> CN=C(COC(C)=O)c1cccc(C(C)(C)C)c1 + water (O): -3.1
- COC(=O)CN(C)C=CS + hydrogen bromide (Br) -> COC(=O)CN(C)C(Br)CS: -69.1
- COC(=O)CN(C)C=CS + water (O) -> CN(C=CS)CC(=O)O + methanol (CO): 21.3
- C=CCSC=CC(=O)O + water (O) -> O=C(O)C=CSCCCO: -40.4
- C=CCSC=CC(=O)O + hydrogen chloride (Cl) -> C=CCSCC(Cl)C(=O)O: -26.1
- CC(=O)NCC(=O)NC[N+](=O)[O-] + 3 hydrogen ([H][H]) -> CC(=O)NCC(=O)NCN + 2 water (O): -437.2
- CC(=O)NCC(=O)NC[N+](=O)[O-] + water (O) -> CC(=O)NCC(=O)O + NC[N+](=O)[O-]: 31.7
- O=C(O)Cc1cccc(OO)c1 + hydrogen ([H][H]) -> O=C(O)Cc1cccc(O)c1 + water (O): -331.7
- O=C(O)Cc1cccc(OO)c1 -> Cc1cccc(OO)c1 + carbon dioxide (O=C=O): -34.0